**Geometry (calculated, gas phase, Å, at the energy minimum)**

24
C12H9NO2
C 1.0909 1.1344 3.6358
H 0.2970 0.4813 -3.1507
H 0.0732 -1.6527 -5.3583
N -0.7458 -3.8785 -0.2219
H -0.2775 -2.5662 -3.2166
C 0.9763 0.1745 2.6358
H 0.2715 2.9256 4.4851
C -0.0566 0.2841 1.7222
C -0.0698 -0.4015 -0.5255
O 0.1392 0.7097 -0.9297
C -0.9794 1.3159 1.7760
C 0.1485 -0.4906 -3.5926
C -0.1341 -1.6109 -2.7238
C -0.5186 -2.8567 -0.7174
C -0.2368 -1.6131 -1.3731
H -1.5632 3.0811 2.8335
H -1.7739 1.3714 1.0472
C -0.8524 2.2694 2.7786
H 0.4345 0.1453 -5.5883
H 1.6669 -0.6525 2.5613
C 0.2227 -0.6749 -4.9192
H 1.8919 1.0602 4.3569
O -0.1844 -0.7369 0.7772
C 0.1799 2.1816 3.7073

Structure: C=C/C=C(/C#N)C(=O)Oc1ccccc1